# Geometry (computed, isolated molecules, Å, at the energy minimum)

14
C4H7NOS
S -2.336 -0.295 -0.031
O 1.993 0.668 1.479
H -0.672 1.610 1.980
C 0.501 0.233 -0.530
H 0.299 -1.856 -0.003
N -0.292 1.161 1.163
H 1.717 -1.467 -0.964
C -0.897 0.788 -0.103
C 0.662 -1.240 -0.825
C 0.963 0.694 0.862
H -1.773 -1.252 0.715
H 0.121 -1.519 -1.727
H 0.944 0.841 -1.317
H -1.231 1.637 -0.699
SMILES: C[C@@H]1C(=O)N[C@@H]1S

14
C4H7NOS
C -0.446 0.254 -0.244
H 1.387 0.485 0.999
H -2.324 0.871 0.587
C -1.262 1.014 0.777
H 1.659 0.170 -2.233
C -0.520 -1.279 -0.145
H -1.050 0.656 1.785
S 2.272 0.679 -1.157
O -1.392 -2.103 -0.194
C 1.071 0.071 0.041
H -1.045 2.080 0.736
H 1.448 -2.142 0.237
H -0.631 0.607 -1.258
N 0.833 -1.363 0.068
SMILES: C[C@@H]1C(=O)N[C@H]1S

23
C10H10ClNO
H 1.972 -0.922 0.780
H -1.966 -3.234 -0.384
H 1.491 0.620 2.530
H -1.006 0.565 2.179
H 0.009 -2.374 0.836
C 1.038 0.925 1.587
C -0.393 1.374 1.781
C -1.501 -2.304 -0.676
C -0.393 -1.813 0.003
C 0.206 -0.611 -0.373
C -1.422 -0.391 -2.149
H -1.829 0.152 -2.989
H 2.802 0.971 -0.947
C 1.360 -0.089 0.431
C -0.319 0.092 -1.455
H 0.138 1.024 -1.757
C -2.006 -1.584 -1.750
C 1.953 1.893 0.823
H -0.836 1.702 0.842
N 2.147 0.978 -0.182
Cl -3.382 -2.189 -2.608
H -0.423 2.207 2.481
O 2.361 3.009 0.997
SMILES: C[C@@H]1C(=O)N[C@@H]1c1ccc(Cl)cc1